Calculated bonds broken and formed (gas phase, 298.15 K, bond dissociation enthalpies in kJ/mol, ±2 kJ/mol):

CC(=O)N1CCC(Cl)C1 + methane, C -> ethane, CC + O=CN1CCC(Cl)C1
Broken: C-C in CC(=O)N1CCC(Cl)C1 369.0, C-H in methane, C 438.0
Formed: C-C in ethane, CC 376.5, C-H in O=CN1CCC(Cl)C1 393.8
ΔH = 807.0 - 770.3 = 36.7 kJ/mol

C=CC(=O)CCOC + ammonia, N -> C=CC(=O)CCN + methanol, CO
Broken: C-O in C=CC(=O)CCOC 359.4, N-H in ammonia, N 448.6
Formed: C-N in C=CC(=O)CCN 363.8, O-H in methanol, CO 438.1
ΔH = 808.0 - 801.9 = 6.1 kJ/mol